**Geometry, calculated (gas phase, Å, at the energy minimum)**

28
C9H18Si
Si 1.5312 -0.8089 -1.3905
H -2.1154 2.6763 2.6940
H -1.1579 1.2592 3.0614
H 0.3478 0.1842 2.1658
H -0.8320 0.6925 -0.6596
H 1.8695 0.6474 -3.3614
H -3.1974 -0.1801 2.8379
H 3.0680 -2.7247 -1.0612
C -1.8167 1.4062 1.0265
C -3.2816 0.8958 2.9852
C -2.0203 1.6060 2.4952
H -2.5962 1.8170 0.3928
H -0.8498 -1.2953 -1.9411
H 0.2377 -1.9557 -3.1631
C 3.1132 -1.7793 -1.6042
H 0.7821 1.4243 -2.2105
H 3.2976 -2.0069 -2.6551
C 1.3138 -0.5346 0.4473
H 0.0440 -2.7748 -1.6117
H 2.0822 -0.9571 1.0913
H -3.4525 1.0858 4.0436
H 2.5150 1.4040 -1.9036
H 3.9710 -1.2194 -1.2285
C -0.8073 0.7562 0.4221
C 0.3210 0.1210 1.0836
C 1.6841 0.8186 -2.2994
C 0.1063 -1.7972 -2.0913
H -4.1574 1.2395 2.4346

Structure: CC/C=C\C=C/[Si](C)(C)C